Geometry and vibrations, computed (gas phase, Å, at the energy minimum)

**CC[C@H](c1cc(C)n[nH]1)[C@@H](O)CC(=O)[C@H]1C[C@H]2CCCN[C@H]2C1, C18H29N3O2**

52
CC[C@H](c1cc(C)n[nH]1)[C@@H](O)CC(=O)[C@H]1C[C@H]2CCCN[C@H]2C1
C 3.768 3.158 2.967
C 2.964 3.219 1.676
C 2.493 1.844 1.179
C 1.806 1.959 -0.142
C 2.221 1.653 -1.422
C 1.129 1.983 -2.259
C 1.019 1.859 -3.740
N 0.111 2.456 -1.546
N 0.547 2.436 -0.271
C 1.625 1.132 2.222
O 0.573 2.004 2.607
C 1.117 -0.246 1.742
C -0.228 -0.213 1.038
O -1.195 0.216 1.645
C -0.309 -0.778 -0.355
C -0.057 -2.323 -0.325
C -1.399 -2.948 -0.703
C -2.322 -3.128 0.501
C -3.743 -3.440 0.046
C -4.251 -2.326 -0.864
N -3.397 -2.080 -2.024
C -1.987 -1.925 -1.691
C -1.663 -0.577 -1.042
H 4.601 2.459 2.880
H 3.149 2.847 3.808
H 4.179 4.137 3.208
H 3.565 3.668 0.884
H 2.092 3.858 1.813
H 3.378 1.218 1.025
H 3.177 1.250 -1.710
H 1.241 0.843 -4.068
H 0.010 2.113 -4.053
H 1.717 2.529 -4.242
H -0.049 2.737 0.481
H 2.258 0.945 3.094
H -0.241 1.482 2.663
H 0.972 -0.880 2.619
H 1.878 -0.710 1.115
H 0.496 -0.300 -0.917
H 0.299 -2.675 0.646
H 0.705 -2.580 -1.061
H -1.262 -3.918 -1.189
H -1.933 -3.920 1.146
H -2.333 -2.212 1.099
H -4.407 -3.551 0.906
H -3.756 -4.388 -0.501
H -4.326 -1.400 -0.289
H -5.252 -2.550 -1.232
H -3.499 -2.849 -2.673
H -1.430 -1.999 -2.630
H -2.414 -0.324 -0.295
H -1.638 0.235 -1.765

Vibrational wavenumbers, cm⁻¹: 26, 30, 35, 55, 65, 76, 82, 94, 110, 120, 133, 184, 187, 205, 215, 244, 249, 278, 299, 304, 308, 319, 350, 360, 390, 401, 426, 433, 487, 511, 534, 551, 587, 596, 624, 632, 685, 689, 704, 723, 744, 745, 762, 800, 804, 812, 837, 842, 885, 891, 901, 912, 932, 950, 960, 971, 988, 1006, 1008, 1030, 1036, 1044, 1048, 1056, 1059, 1067, 1078, 1087, 1092, 1127, 1130, 1137, 1151, 1176, 1178, 1185, 1185, 1208, 1226, 1241, 1245, 1260, 1277, 1282, 1288, 1297, 1308, 1312, 1316, 1325, 1344, 1353, 1354, 1363, 1375, 1383, 1386, 1390, 1401, 1408, 1411, 1418, 1419, 1437, 1459, 1476, 1481, 1485, 1493, 1494, 1495, 1498, 1501, 1504, 1505, 1506, 1518, 1519, 1520, 1614, 1729, 3013, 3020, 3021, 3025, 3032, 3032, 3034, 3038, 3041, 3043, 3050, 3051, 3061, 3067, 3074, 3081, 3088, 3092, 3093, 3106, 3106, 3112, 3123, 3134, 3141, 3248, 3521, 3649, 3671
Zero-point energy: 289.5 kcal/mol
Entropy at 298.15 K (vibrations below 60 cm^-1 counted as 60): 654.0 J/(mol K)
Rotational constants (GHz): 0.457, 0.164, 0.136

**CC[C@H](c1cc(F)ccc1NC(C)=O)c1ncccc1O, C16H17FN2O2**

38
CC[C@H](c1cc(F)ccc1NC(C)=O)c1ncccc1O
C 2.797 1.316 0.637
C 1.991 0.530 -0.384
C 0.517 0.390 0.014
C -0.170 -0.607 -0.900
C -0.767 -0.169 -2.082
C -1.313 -1.086 -2.959
F -1.873 -0.638 -4.094
C -1.307 -2.445 -2.713
C -0.727 -2.884 -1.532
C -0.161 -1.981 -0.637
N 0.462 -2.510 0.533
C -0.001 -2.327 1.796
C 0.704 -3.110 2.872
O -0.913 -1.558 2.064
C -0.221 1.712 0.017
N 0.255 2.688 -0.762
C -0.384 3.857 -0.808
C -1.535 4.112 -0.075
C -2.046 3.106 0.726
C -1.394 1.877 0.773
O -1.949 0.925 1.547
H 3.847 1.363 0.351
H 2.425 2.336 0.721
H 2.739 0.850 1.623
H 2.403 -0.477 -0.488
H 2.047 1.009 -1.361
H 0.492 -0.002 1.031
H -0.791 0.883 -2.328
H -1.752 -3.130 -3.419
H -0.721 -3.938 -1.292
H 1.154 -3.226 0.398
H 1.445 -3.804 2.484
H 1.189 -2.407 3.545
H -0.043 -3.655 3.444
H 0.044 4.611 -1.455
H -2.020 5.075 -0.134
H -2.943 3.240 1.314
H -1.481 0.073 1.534

Vibrational wavenumbers, cm⁻¹: 26, 44, 56, 59, 71, 81, 94, 110, 140, 165, 181, 190, 220, 224, 264, 276, 317, 331, 363, 393, 396, 471, 474, 489, 497, 505, 532, 554, 564, 604, 622, 629, 640, 648, 655, 726, 742, 760, 796, 821, 824, 839, 867, 884, 906, 936, 939, 956, 983, 988, 992, 1031, 1059, 1062, 1076, 1088, 1104, 1117, 1145, 1172, 1179, 1216, 1244, 1267, 1277, 1279, 1292, 1293, 1315, 1324, 1334, 1359, 1376, 1391, 1409, 1412, 1448, 1479, 1479, 1486, 1495, 1501, 1502, 1514, 1538, 1542, 1620, 1641, 1646, 1661, 1737, 3033, 3037, 3060, 3081, 3096, 3112, 3130, 3144, 3152, 3177, 3188, 3197, 3205, 3211, 3222, 3600, 3636
Zero-point energy: 191.9 kcal/mol
Entropy at 298.15 K (vibrations below 60 cm^-1 counted as 60): 600.0 J/(mol K)
Rotational constants (GHz): 0.361, 0.278, 0.210

**CC[C@H](c1ccc2[nH]cnc2c1)n1nnnc1C(=O)P(C)C, C14H17N6OP**

39
CC[C@H](c1ccc2[nH]cnc2c1)n1nnnc1C(=O)P(C)C
C 0.099 3.741 -0.807
C -0.394 2.975 0.412
C -0.061 1.491 0.289
C -0.761 0.811 -0.865
C -2.168 0.713 -0.859
C -2.861 0.125 -1.903
C -2.099 -0.359 -2.965
N -2.431 -0.987 -4.144
C -1.255 -1.238 -4.801
N -0.198 -0.831 -4.156
C -0.699 -0.271 -2.990
C -0.016 0.315 -1.922
N -0.392 0.796 1.546
N -1.405 1.200 2.320
N -1.520 0.337 3.283
N -0.605 -0.641 3.152
C 0.089 -0.349 2.066
C 1.218 -1.159 1.540
O 1.832 -0.787 0.556
P 1.536 -2.793 2.354
C 1.995 -2.247 4.048
C 3.187 -3.085 1.624
H 1.176 3.628 -0.934
H -0.117 4.802 -0.701
H -0.384 3.385 -1.716
H 0.072 3.363 1.319
H -1.469 3.098 0.531
H 1.012 1.366 0.164
H -2.719 1.097 -0.010
H -3.938 0.049 -1.885
H -3.351 -1.225 -4.463
H -1.244 -1.727 -5.760
H 1.064 0.366 -1.919
H 1.110 -1.882 4.562
H 2.765 -1.476 4.036
H 2.377 -3.119 4.579
H 3.603 -3.986 2.074
H 3.863 -2.248 1.790
H 3.087 -3.248 0.553

Vibrational wavenumbers, cm⁻¹: 12, 26, 38, 53, 67, 79, 97, 129, 145, 154, 165, 178, 186, 195, 225, 234, 237, 252, 261, 285, 305, 350, 373, 417, 427, 440, 450, 487, 551, 574, 620, 634, 651, 670, 688, 730, 738, 744, 759, 778, 788, 817, 831, 838, 841, 875, 882, 904, 922, 935, 942, 948, 961, 965, 982, 1028, 1051, 1095, 1103, 1119, 1128, 1148, 1165, 1196, 1227, 1263, 1272, 1277, 1281, 1304, 1316, 1326, 1332, 1348, 1366, 1386, 1409, 1422, 1429, 1461, 1463, 1465, 1475, 1485, 1489, 1496, 1506, 1509, 1516, 1530, 1534, 1636, 1675, 1684, 3038, 3041, 3042, 3057, 3100, 3114, 3121, 3126, 3129, 3130, 3146, 3160, 3178, 3200, 3202, 3253, 3681
Zero-point energy: 192.2 kcal/mol
Entropy at 298.15 K (vibrations below 60 cm^-1 counted as 60): 630.3 J/(mol K)
Rotational constants (GHz): 0.369, 0.179, 0.145

**CC[C@H](c1cccc(CCO)c1C(=O)OC)[C@H]1CC[C@H]1S, C17H24O3S**

45
CC[C@H](c1cccc(CCO)c1C(=O)OC)[C@H]1CC[C@H]1S
C -2.831 1.480 1.291
C -1.417 1.974 1.560
C -0.366 1.264 0.704
C -0.295 -0.225 0.970
C -0.091 -0.694 2.269
C 0.016 -2.053 2.525
C -0.067 -2.969 1.482
C -0.249 -2.538 0.170
C -0.272 -3.540 -0.952
C 1.129 -3.823 -1.495
O 1.981 -4.388 -0.512
C -0.367 -1.161 -0.067
C -0.537 -0.690 -1.477
O 0.337 -0.690 -2.309
O -1.785 -0.266 -1.717
C -1.983 0.272 -3.033
C 1.012 1.880 0.899
C 2.207 1.374 0.062
C 2.730 2.826 0.023
C 1.310 3.317 0.383
S 0.297 3.717 -1.072
H -3.096 1.623 0.244
H -3.556 2.016 1.902
H -2.923 0.416 1.511
H -1.170 1.850 2.617
H -1.355 3.044 1.350
H -0.648 1.409 -0.342
H -0.022 0.010 3.086
H 0.160 -2.401 3.539
H 0.005 -4.030 1.681
H -0.899 -3.189 -1.774
H -0.699 -4.476 -0.590
H 1.555 -2.906 -1.906
H 1.066 -4.561 -2.292
H 2.128 -3.722 0.164
H -1.734 -0.469 -3.787
H -3.033 0.537 -3.082
H -1.356 1.150 -3.171
H 1.273 1.853 1.961
H 2.845 0.616 0.510
H 1.886 1.036 -0.923
H 3.419 3.028 0.843
H 3.156 3.191 -0.908
H 1.222 4.124 1.106
H 1.015 4.783 -1.443

Vibrational wavenumbers, cm⁻¹: 29, 31, 41, 44, 66, 70, 81, 94, 104, 112, 144, 148, 160, 167, 184, 205, 207, 232, 238, 268, 306, 318, 328, 330, 344, 358, 391, 434, 446, 464, 500, 541, 580, 625, 647, 674, 700, 742, 760, 785, 791, 817, 822, 840, 856, 874, 892, 930, 933, 939, 960, 974, 986, 995, 999, 1021, 1035, 1054, 1066, 1084, 1089, 1099, 1113, 1143, 1145, 1176, 1185, 1186, 1198, 1206, 1221, 1223, 1233, 1248, 1265, 1267, 1273, 1277, 1293, 1298, 1305, 1316, 1329, 1360, 1367, 1385, 1396, 1403, 1418, 1420, 1473, 1480, 1491, 1494, 1496, 1500, 1501, 1503, 1504, 1506, 1511, 1521, 1631, 1640, 1777, 2702, 3028, 3029, 3037, 3046, 3049, 3052, 3060, 3063, 3071, 3074, 3097, 3100, 3112, 3115, 3117, 3124, 3137, 3147, 3176, 3181, 3184, 3200, 3824
Zero-point energy: 239.3 kcal/mol
Entropy at 298.15 K (vibrations below 60 cm^-1 counted as 60): 662.7 J/(mol K)
Rotational constants (GHz): 0.399, 0.202, 0.194

**CC[C@H](c1cccc(CCO)c1C(=O)OC)[C@@H]1CC[C@H]1S, C17H24O3S**

45
CC[C@H](c1cccc(CCO)c1C(=O)OC)[C@@H]1CC[C@H]1S
C 1.433 -3.305 0.515
C 1.916 -2.258 -0.479
C 1.346 -0.864 -0.197
C -0.166 -0.820 -0.243
C -0.852 -1.431 -1.294
C -2.230 -1.314 -1.413
C -2.945 -0.554 -0.498
C -2.299 0.081 0.558
C -3.094 0.965 1.480
C -3.321 2.352 0.871
O -2.137 2.976 0.426
C -0.914 -0.087 0.691
C -0.238 0.544 1.864
O -0.171 1.734 2.081
O 0.272 -0.367 2.699
C 0.951 0.178 3.840
C 1.966 0.188 -1.120
C 1.633 1.690 -0.961
C 1.851 1.841 -2.482
C 1.556 0.334 -2.602
S 2.457 -0.706 -3.771
H 1.902 -4.270 0.326
H 0.353 -3.437 0.455
H 1.671 -3.005 1.536
H 1.679 -2.564 -1.499
H 3.005 -2.185 -0.435
H 1.664 -0.599 0.814
H -0.301 -2.001 -2.029
H -2.744 -1.805 -2.227
H -4.017 -0.447 -0.601
H -2.603 1.072 2.447
H -4.071 0.515 1.667
H -3.841 2.976 1.606
H -3.966 2.260 -0.003
H -1.426 2.770 1.046
H 1.785 0.797 3.519
H 1.300 -0.680 4.403
H 0.268 0.778 4.433
H 3.054 0.072 -1.083
H 0.585 1.840 -0.701
H 2.258 2.275 -0.291
H 2.893 2.048 -2.720
H 1.203 2.520 -3.031
H 0.486 0.170 -2.715
H 1.849 -0.274 -4.882

Vibrational wavenumbers, cm⁻¹: 27, 32, 37, 60, 81, 86, 96, 106, 108, 130, 150, 159, 166, 175, 191, 193, 219, 242, 248, 275, 283, 324, 339, 354, 362, 382, 414, 453, 463, 510, 542, 549, 572, 591, 641, 697, 717, 746, 759, 793, 803, 820, 822, 846, 869, 874, 883, 918, 931, 936, 953, 976, 991, 999, 1008, 1020, 1049, 1056, 1071, 1086, 1092, 1118, 1120, 1148, 1151, 1164, 1183, 1186, 1192, 1211, 1222, 1225, 1257, 1262, 1267, 1271, 1274, 1287, 1294, 1302, 1316, 1322, 1328, 1356, 1362, 1385, 1389, 1410, 1418, 1459, 1474, 1488, 1496, 1497, 1500, 1502, 1503, 1506, 1506, 1508, 1515, 1523, 1630, 1641, 1753, 2698, 3004, 3024, 3035, 3037, 3046, 3049, 3066, 3066, 3070, 3070, 3078, 3095, 3099, 3110, 3118, 3124, 3139, 3150, 3173, 3184, 3184, 3201, 3721
Zero-point energy: 239.8 kcal/mol
Entropy at 298.15 K (vibrations below 60 cm^-1 counted as 60): 650.0 J/(mol K)
Rotational constants (GHz): 0.377, 0.214, 0.196

**CC[C@H](c1cccc(CCO)c1C(=O)OC)[C@@H]1CC[C@@H]1S, C17H24O3S**

45
CC[C@H](c1cccc(CCO)c1C(=O)OC)[C@@H]1CC[C@@H]1S
C 0.577 -2.640 -2.000
C 1.594 -1.522 -1.826
C 1.273 -0.553 -0.680
C -0.052 0.154 -0.900
C -0.175 1.008 -1.998
C -1.351 1.701 -2.245
C -2.432 1.562 -1.387
C -2.352 0.731 -0.274
C -3.543 0.625 0.642
C -3.567 1.710 1.706
O -3.794 2.953 1.050
C -1.158 0.022 -0.045
C -1.103 -0.852 1.164
O -1.294 -0.467 2.294
O -0.847 -2.132 0.867
C -0.722 -2.992 2.008
C 2.412 0.446 -0.542
C 3.824 -0.070 -0.191
C 4.051 1.238 0.596
C 2.516 1.431 0.658
S 1.942 0.812 2.259
H -0.420 -2.241 -2.182
H 0.846 -3.277 -2.842
H 0.523 -3.259 -1.107
H 2.581 -1.951 -1.640
H 1.677 -0.951 -2.755
H 1.229 -1.126 0.247
H 0.662 1.129 -2.672
H -1.422 2.353 -3.105
H -3.348 2.107 -1.567
H -3.573 -0.342 1.141
H -4.455 0.718 0.050
H -4.374 1.502 2.414
H -2.621 1.717 2.248
H -3.636 3.659 1.676
H -0.492 -3.972 1.607
H 0.078 -2.640 2.655
H -1.653 -3.013 2.569
H 2.480 1.054 -1.449
H 3.768 -0.929 0.478
H 4.501 -0.294 -1.012
H 4.578 1.178 1.546
H 4.512 2.008 -0.021
H 2.132 2.435 0.503
H 0.628 0.968 2.064

Vibrational wavenumbers, cm⁻¹: 23, 34, 38, 65, 71, 85, 88, 98, 105, 128, 140, 151, 163, 181, 185, 211, 225, 235, 250, 261, 296, 313, 327, 340, 365, 368, 400, 428, 432, 486, 504, 547, 571, 629, 649, 677, 699, 741, 747, 792, 795, 818, 823, 842, 854, 880, 896, 903, 930, 940, 956, 983, 987, 998, 1001, 1013, 1049, 1065, 1073, 1090, 1095, 1104, 1116, 1131, 1147, 1175, 1183, 1184, 1191, 1200, 1222, 1231, 1240, 1261, 1266, 1268, 1269, 1274, 1284, 1296, 1299, 1304, 1319, 1335, 1362, 1374, 1379, 1403, 1418, 1444, 1473, 1483, 1490, 1492, 1495, 1497, 1501, 1502, 1503, 1506, 1510, 1532, 1628, 1640, 1762, 2709, 3018, 3024, 3030, 3041, 3055, 3061, 3063, 3064, 3067, 3083, 3086, 3105, 3111, 3115, 3118, 3122, 3132, 3148, 3176, 3177, 3191, 3205, 3863
Zero-point energy: 239.5 kcal/mol
Entropy at 298.15 K (vibrations below 60 cm^-1 counted as 60): 655.0 J/(mol K)
Rotational constants (GHz): 0.366, 0.212, 0.210